## Computed geometry and vibrations of CP(C)[C@]12CCCC[C@H]1C[C@H](S(=O)(=O)c1nnn[nH]1)CC2, C13H23N4O2PS (gas phase, Å, at the energy minimum)

Vibrational wavenumbers, cm⁻¹: 23, 39, 43, 55, 70, 122, 144, 154, 161, 175, 185, 197, 217, 222, 253, 256, 265, 296, 303, 321, 338, 352, 354, 374, 394, 399, 432, 466, 484, 523, 543, 609, 639, 641, 658, 693, 726, 735, 738, 767, 810, 819, 826, 859, 866, 878, 890, 898, 918, 924, 958, 963, 986, 988, 1003, 1038, 1043, 1061, 1065, 1067, 1088, 1091, 1119, 1133, 1138, 1163, 1173, 1185, 1197, 1226, 1242, 1261, 1270, 1296, 1308, 1310, 1316, 1320, 1328, 1332, 1335, 1356, 1370, 1376, 1380, 1385, 1392, 1397, 1402, 1405, 1447, 1465, 1468, 1479, 1482, 1485, 1487, 1491, 1496, 1500, 1506, 1511, 1516, 3018, 3021, 3022, 3026, 3030, 3031, 3032, 3034, 3037, 3053, 3061, 3069, 3073, 3075, 3078, 3086, 3091, 3112, 3114, 3120, 3123, 3126, 3642
Zero-point energy: 969 kJ/mol
Entropy at 298.15 K (vibrations below 60 cm^-1 counted as 60): 616.3 J/(mol K)
Rotational constants (GHz): 0.467, 0.168, 0.150

44
CP(C)[C@]12CCCC[C@H]1C[C@H](S(=O)(=O)c1nnn[nH]1)CC2
N -0.855 4.932 2.461
C 0.301 -1.230 -0.361
H -2.899 -1.337 -1.008
H -0.336 -3.186 0.298
C 1.466 0.908 -1.211
H 2.160 -1.109 -1.465
O -0.532 3.431 -1.851
C 0.222 -1.727 2.596
C -0.299 4.180 0.556
H 0.618 -1.683 3.611
S 0.466 3.369 -0.822
H -1.961 5.093 -0.393
H 2.136 -2.094 1.701
O 1.754 3.947 -1.025
H 2.443 1.369 -1.353
H 1.218 1.863 0.719
C 0.086 -2.913 -2.711
N -1.414 4.906 0.432
N 0.072 4.174 1.813
P -0.657 -1.397 -1.983
H -2.158 -2.927 -0.720
H -0.757 -2.212 2.655
H -0.046 -3.801 -2.093
H -1.261 1.661 0.809
N -1.747 5.378 1.639
H 2.273 -0.519 0.175
H 0.948 0.911 -2.171
C 1.629 -0.527 -0.707
C 0.062 -0.326 2.029
C 1.139 -2.540 1.696
H -1.519 -0.794 0.702
H 1.038 0.166 2.036
H -0.592 0.278 2.662
H 1.149 -2.762 -2.897
H 1.287 -3.148 -0.363
C -0.704 1.075 0.074
H -1.279 1.068 -0.853
C 0.588 -2.601 0.272
C -0.523 -0.350 0.612
H -0.394 -3.083 -3.674
C -2.261 -2.109 -1.435
H -2.762 -2.492 -2.324
H 1.253 -3.557 2.075
C 0.651 1.717 -0.204